Calculated enthalpies of isomers (isolated molecules, 298.15 K, from a machine-learned potential, ±0.011 eV)

C10H14O2:

| isomer | ΔH relative to the lowest isomer listed (eV) |
| --- | --- |
| O=C[C@H](/C=C/[C@@H]1CO1)C1CCC1 | 0.000 |
| O=C[C@H](/C=C/[C@H]1CO1)C1CCC1 | 0.029 |
| O=C[C@H](/C=C\[C@@H]1CO1)C1CCC1 | 0.057 |
| O=C[C@H](/C=C\[C@H]1CO1)C1CCC1 | 0.036 |

C13H15NO2:

| isomer | ΔH relative to the lowest isomer listed (eV) |
| --- | --- |
| C=CCC[C@H](O)[C@@H](O)c1ccc(C#N)cc1 | 0.003 |
| C=CCC[C@H](O)[C@H](O)c1ccc(C#N)cc1 | 0.000 |

C12H13N5OS2:

| isomer | ΔH relative to the lowest isomer listed (eV) |
| --- | --- |
| O=C(Nc1cnc(/C=C/c2nnns2)s1)C1CCCC1 | 0.012 |
| O=C(Nc1cnc(/C=C\c2nnns2)s1)C1CCCC1 | 0.000 |